Reaction energies (computed, isolated molecules, 298.15 K, ±0.02 to 0.05 eV)

reaction	type	heat of reaction (eV)	ΔG (eV)
CON1CCC(C)C(Cl)C1=O + hydrogen chloride (Cl) → CON1CCC(C)CC1=O + chlorine (ClCl)	reverse of the chlorination of a saturated carbon	1.176	1.147
Clc1cccc(C2CCC(Cl)C2)c1 + hydrogen chloride (Cl) → ClC1CCC(c2ccccc2)C1 + chlorine (ClCl)	reverse of the chlorination of the aromatic ring	1.289	1.258
N#CCC=NCCl + hydrogen bromide (Br) → N#CCC=NCBr + hydrogen chloride (Cl)	reverse of the exchange of bromine for chlorine	-0.091	-0.088
OCc1cnc(CO)nc1 → O=Cc1ncc(CO)cn1 + hydrogen ([H][H])	reverse of the hydrogenation of the C=O bond	0.977	0.601
ClC1(C2=NCCO2)CCC1 + hydrogen chloride (Cl) → C1CC(C2=NCCO2)C1 + chlorine (ClCl)	reverse of the chlorination of a saturated carbon	1.305	1.270
CCOCC(C)c1ccnnc1C + CCOCc1nncs1 → CCOCC(C)(COCc1nncs1)c1ccnnc1C + methane (C)	reverse of the exchange of groups with methane	-0.108	0.109
COC(O)(C=[N+]=[N-])C[Si](C)(C)C → C[Si](C)(C)CC(=O)C=[N+]=[N-] + methanol (CO)	reverse of the addition of methanol to the carbonyl group	-0.133	-0.710
C#Cc1cc(Cl)cc(CCC(F)(F)F)c1 + hydrogen chloride (Cl) → C#Cc1cccc(CCC(F)(F)F)c1 + chlorine (ClCl)	reverse of the chlorination of the aromatic ring	1.250	1.225